**Computed reaction enthalpies from bond strengths (isolated molecules, 298.15 K, bond dissociation enthalpies in kJ/mol, ±2 kJ/mol)**

BrCCCCBr + water, O → OC(CBr)CCBr + hydrogen, [H][H]; broken C-H in BrCCCCBr 404.4, O-H in water, O 496.4; formed C-O in OC(CBr)CCBr 393.2, H-H in hydrogen, [H][H] 435.4; ΔH 900.8 - 828.6 = 72.2 kJ/mol

BrCCCCC1CC1 + water, O → OCCCCBr + cyclopropane, C1CC1; broken C-C in BrCCCCC1CC1 410.5, O-H in water, O 496.4; formed C-O in OCCCCBr 395.0, C-H in cyclopropane, C1CC1 454.7; ΔH 906.9 - 849.7 = 57.2 kJ/mol

BrCCCCCc1ccccc1 + hydrogen sulfide, S → SCCCc1ccccc1 + bromoethane, CCBr; broken C-C in BrCCCCCc1ccccc1 366.0, S-H in hydrogen sulfide, S 380.5; formed C-S in SCCCc1ccccc1 315.8, C-H in bromoethane, CCBr 416.6; ΔH 746.5 - 732.4 = 14.1 kJ/mol

C#CCCCCCC + chlorine, ClCl → CCCCCCl + chloromethylacetylene, C#CCCl; broken C-C in C#CCCCCCC 327.3, Cl-Cl in chlorine, ClCl 242.0; formed C-Cl in CCCCCCl 356.0, C-Cl in chloromethylacetylene, C#CCCl 291.3; ΔH 569.3 - 647.3 = -78.0 kJ/mol

C(CCC1CC1)CC1CC1 + hydrogen fluoride, F → fluorocyclopropane, FC1CC1 + CCCCC1CC1; broken C-C in C(CCC1CC1)CC1CC1 411.0, F-H in hydrogen fluoride, F 570.3; formed C-F in fluorocyclopropane, FC1CC1 501.2, C-H in CCCCC1CC1 424.1; ΔH 981.3 - 925.3 = 56.0 kJ/mol

C=CCCCCC(=O)OO + chloromethane, CCl → C=CCCC + O=C(CCCl)OO; broken C-C in C=CCCCCC(=O)OO 377.7, C-Cl in chloromethane, CCl 349.7; formed C-C in C=CCCC 375.2, C-Cl in O=C(CCCl)OO 351.1; ΔH 727.4 - 726.3 = 1.1 kJ/mol

C=CCCCCP(=O)(O)O + hydrogen peroxide, OO → O=P(O)(O)CCCCO + vinyl alcohol, C=CO; broken C-C in C=CCCCCP(=O)(O)O 419.6, O-O in hydrogen peroxide, OO 209.5; formed C-O in O=P(O)(O)CCCCO 415.8, C-O in vinyl alcohol, C=CO 458.8; ΔH 629.1 - 874.6 = -245.5 kJ/mol

CC(=O)CCCCC(N)=O + hydrogen sulfide, S → CC(=O)CCCS + acetamide, CC(N)=O; broken C-C in CC(=O)CCCCC(N)=O 371.0, S-H in hydrogen sulfide, S 380.5; formed C-S in CC(=O)CCCS 316.3, C-H in acetamide, CC(N)=O 412.2; ΔH 751.5 - 728.5 = 23.0 kJ/mol